Bond strengths of FCBCC1CCC1, computed (gas phase, 298.15 K, ±0.5 kcal/mol):

bond: radicals formed | bond dissociation enthalpy (kcal/mol)
C-F: [F] + [CH2]BCC1CCC1 | 102.8
C-B: [CH2]F + [BH]CC1CCC1 | 102.9
C-B: [BH]CF + [CH2]C1CCC1 | 102.8
C-C: [CH2]BCF + [CH]1CCC1 | 81.8
C-H: F[CH]BCC1CCC1 + [H] | 86.9
B-H: FC[B]CC1CCC1 + [H] | 104.1
C-H: FCB[CH]C1CCC1 + [H] | 88.7
C-H: FCBC[C]1CCC1 + [H] | 91.9
C-H: FCBCC1[CH]CC1 + [H] | 100.4
C-H: FCBCC1C[CH]C1 + [H] | 100.2